Bond dissociation enthalpies, computed (gas phase, 298.15 K, ±2 kJ/mol)

**CC(=O)CC=CC(=O)CC(=O)O**

| bond | radicals formed | bond dissociation enthalpy (kJ/mol) |
| --- | --- | --- |
| O-H | CC(=O)CC=CC(=O)CC([O])=O + [H] | 462 |
| C-O | CC(=O)CC=CC(=O)C[C]=O + [OH] | 460 |
| C-H | CC(=O)C[C]=CC(=O)CC(=O)O + [H] | 455 |
| C-H | CC(=O)CC=[C]C(=O)CC(=O)O + [H] | 451 |
| C-C | [CH]=CCC(C)=O + O=[C]CC(=O)O | 411 |
| C-H | [CH2]C(=O)CC=CC(=O)CC(=O)O + [H] | 409 |
| C-C | [CH2]C(C)=O + [CH]=CC(=O)CC(=O)O | 403 |
| C-H | CC(=O)CC=CC(=O)[CH]C(=O)O + [H] | 383 |
| C-C | [CH2]C(=O)C=CCC(C)=O + O=[C]O | 359 |
| C-C | [CH3] + O=[C]CC=CC(=O)CC(=O)O | 359 |
| C-H | CC(=O)[CH]C=CC(=O)CC(=O)O + [H] | 337 |
| C-C | CC(=O)CC=C[C]=O + [CH2]C(=O)O | 329 |
| C-C | C[C]=O + [CH2]C=CC(=O)CC(=O)O | 277 |

**CC(=O)CC=CC(=O)CC(C)(C)C**

| bond | radicals formed | bond dissociation enthalpy (kJ/mol) |
| --- | --- | --- |
| C-H | CC(=O)CC=[C]C(=O)CC(C)(C)C + [H] | 461 |
| C-H | CC(=O)C[C]=CC(=O)CC(C)(C)C + [H] | 448 |
| C-H | [CH2]C(C)(C)CC(=O)C=CCC(C)=O + [H] | 427 |
| C-H | [CH2]C(=O)CC=CC(=O)CC(C)(C)C + [H] | 407 |
| C-C | [CH]=CCC(C)=O + CC(C)(C)C[C]=O | 400 |
| C-C | [CH2]C(C)=O + [CH]=CC(=O)CC(C)(C)C | 399 |
| C-H | CC(=O)CC=CC(=O)[CH]C(C)(C)C + [H] | 386 |
| C-C | C[C](C)CC(=O)C=CCC(C)=O + [CH3] | 360 |
| C-C | [CH3] + CC(C)(C)CC(=O)C=CC[C]=O | 357 |
| C-C | CC(=O)CC=C[C]=O + [CH2]C(C)(C)C | 350 |
| C-C | [CH2]C(=O)C=CCC(C)=O + C[C](C)C | 339 |
| C-H | CC(=O)[CH]C=CC(=O)CC(C)(C)C + [H] | 338 |
| C-C | C[C]=O + [CH2]C=CC(=O)CC(C)(C)C | 276 |

**CC(=O)CC=CC(=O)CC(F)(F)F**

| bond | radicals formed | bond dissociation enthalpy (kJ/mol) |
| --- | --- | --- |
| C-F | CC(=O)CC=CC(=O)C[C](F)F + [F] | 531 |
| C-H | CC(=O)CC=[C]C(=O)CC(F)(F)F + [H] | 454 |
| C-H | CC(=O)C[C]=CC(=O)CC(F)(F)F + [H] | 453 |
| C-H | CC(=O)CC=CC(=O)[CH]C(F)(F)F + [H] | 413 |
| C-C | [CH]=CCC(C)=O + O=[C]CC(F)(F)F | 407 |
| C-H | [CH2]C(=O)CC=CC(=O)CC(F)(F)F + [H] | 404 |
| C-C | [CH2]C(C)=O + [CH]=CC(=O)CC(F)(F)F | 401 |
| C-C | [CH2]C(=O)C=CCC(C)=O + F[C](F)F | 386 |
| C-C | [CH3] + O=[C]CC=CC(=O)CC(F)(F)F | 358 |
| C-C | CC(=O)CC=C[C]=O + [CH2]C(F)(F)F | 349 |
| C-H | CC(=O)[CH]C=CC(=O)CC(F)(F)F + [H] | 338 |
| C-C | C[C]=O + [CH2]C=CC(=O)CC(F)(F)F | 274 |

**CC(=O)CC=CC(=O)CCN**

| bond | radicals formed | bond dissociation enthalpy (kJ/mol) |
| --- | --- | --- |
| C-H | CC(=O)CC=[C]C(=O)CCN + [H] | 464 |
| C-H | CC(=O)C[C]=CC(=O)CCN + [H] | 453 |
| N-H | CC(=O)CC=CC(=O)CC[NH] + [H] | 424 |
| C-C | [CH]=CCC(C)=O + NCC[C]=O | 407 |
| C-H | [CH2]C(=O)CC=CC(=O)CCN + [H] | 404 |
| C-C | [CH2]C(C)=O + [CH]=CC(=O)CCN | 399 |
| C-H | CC(=O)CC=CC(=O)[CH]CN + [H] | 395 |
| C-H | CC(=O)CC=CC(=O)C[CH]N + [H] | 387 |
| C-N | [CH2]CC(=O)C=CCC(C)=O + [NH2] | 364 |
| C-C | CC(=O)CC=C[C]=O + [CH2]CN | 359 |
| C-C | [CH3] + NCCC(=O)C=CC[C]=O | 356 |
| C-H | CC(=O)[CH]C=CC(=O)CCN + [H] | 334 |
| C-C | [CH2]C(=O)C=CCC(C)=O + [CH2]N | 329 |
| C-C | C[C]=O + [CH2]C=CC(=O)CCN | 278 |

**CC(=O)CC=CC(=O)CCc1ccccc1**

| bond | radicals formed | bond dissociation enthalpy (kJ/mol) |
| --- | --- | --- |
| C-H | CC(=O)CC=CC(=O)CCc1cc[c]cc1 + [H] | 472 |
| C-H | CC(=O)CC=CC(=O)CCc1c[c]ccc1 + [H] | 471 |
| C-H | CC(=O)CC=CC(=O)CCc1[c]cccc1 + [H] | 470 |
| C-H | CC(=O)C[C]=CC(=O)CCc1ccccc1 + [H] | 451 |
| C-H | CC(=O)CC=[C]C(=O)CCc1ccccc1 + [H] | 446 |
| C-C | [CH2]CC(=O)C=CCC(C)=O + [c]1ccccc1 | 432 |
| C-C | [CH]=CCC(C)=O + O=[C]CCc1ccccc1 | 405 |
| C-H | [CH2]C(=O)CC=CC(=O)CCc1ccccc1 + [H] | 405 |
| C-C | [CH2]C(C)=O + [CH]=CC(=O)CCc1ccccc1 | 401 |
| C-H | CC(=O)CC=CC(=O)[CH]Cc1ccccc1 + [H] | 383 |
| C-H | CC(=O)CC=CC(=O)C[CH]c1ccccc1 + [H] | 370 |
| C-C | CC(=O)CC=C[C]=O + [CH2]Cc1ccccc1 | 355 |
| C-C | [CH3] + O=[C]CC=CC(=O)CCc1ccccc1 | 355 |
| C-H | CC(=O)[CH]C=CC(=O)CCc1ccccc1 + [H] | 335 |
| C-C | [CH2]C(=O)C=CCC(C)=O + [CH2]c1ccccc1 | 305 |
| C-C | C[C]=O + [CH2]C=CC(=O)CCc1ccccc1 | 277 |

**CC(=O)CC=CC(=O)CCl**

| bond | radicals formed | bond dissociation enthalpy (kJ/mol) |
| --- | --- | --- |
| C-H | CC(=O)CC=[C]C(=O)CCl + [H] | 455 |
| C-H | CC(=O)C[C]=CC(=O)CCl + [H] | 452 |
| C-H | [CH2]C(=O)CC=CC(=O)CCl + [H] | 405 |
| C-C | [CH]=CCC(C)=O + O=[C]CCl | 403 |
| C-C | [CH2]C(C)=O + [CH]=CC(=O)CCl | 402 |
| C-H | CC(=O)CC=CC(=O)[CH]Cl + [H] | 377 |
| C-C | [CH3] + O=[C]CC=CC(=O)CCl | 357 |
| C-H | CC(=O)[CH]C=CC(=O)CCl + [H] | 337 |
| C-C | CC(=O)CC=C[C]=O + [CH2]Cl | 332 |
| C-Cl | [CH2]C(=O)C=CCC(C)=O + [Cl] | 318 |
| C-C | C[C]=O + [CH2]C=CC(=O)CCl | 272 |

**CC(=O)CC=CC(=O)CF**

| bond | radicals formed | bond dissociation enthalpy (kJ/mol) |
| --- | --- | --- |
| C-H | CC(=O)CC=[C]C(=O)CF + [H] | 458 |
| C-H | CC(=O)C[C]=CC(=O)CF + [H] | 451 |
| C-F | [CH2]C(=O)C=CCC(C)=O + [F] | 435 |
| C-C | [CH]=CCC(C)=O + O=[C]CF | 408 |
| C-C | [CH2]C(C)=O + [CH]=CC(=O)CF | 404 |
| C-H | [CH2]C(=O)CC=CC(=O)CF + [H] | 403 |
| C-H | CC(=O)CC=CC(=O)[CH]F + [H] | 379 |
| C-C | [CH3] + O=[C]CC=CC(=O)CF | 356 |
| C-C | CC(=O)CC=C[C]=O + [CH2]F | 346 |
| C-H | CC(=O)[CH]C=CC(=O)CF + [H] | 336 |
| C-C | C[C]=O + [CH2]C=CC(=O)CF | 270 |

**CC(=O)NCC(=O)C=CCBr**

| bond | radicals formed | bond dissociation enthalpy (kJ/mol) |
| --- | --- | --- |
| N-H | CC(=O)[N]CC(=O)C=CCBr + [H] | 463 |
| C-H | CC(=O)NCC(=O)[C]=CCBr + [H] | 463 |
| C-H | CC(=O)NCC(=O)C=[C]CBr + [H] | 446 |
| C-C | [CH]=CC(=O)CNC(C)=O + [CH2]Br | 422 |
| C-C | CC(=O)NC[C]=O + [CH]=CCBr | 414 |
| C-H | [CH2]C(=O)NCC(=O)C=CCBr + [H] | 412 |
| C-N | C[C]=O + [NH]CC(=O)C=CCBr | 408 |
| C-N | CC([NH])=O + [CH2]C(=O)C=CCBr | 380 |
| C-C | [CH3] + O=[C]NCC(=O)C=CCBr | 374 |
| C-H | CC(=O)NCC(=O)C=C[CH]Br + [H] | 347 |
| C-H | CC(=O)N[CH]C(=O)C=CCBr + [H] | 333 |
| C-C | [CH2]NC(C)=O + O=[C]C=CCBr | 330 |
| C-Br | [CH2]C=CC(=O)CNC(C)=O + [Br] | 218 |